**Tautomeric equilibria, computed (isolated molecules, 298.15 K, from a machine-learned potential, ±0.4 kcal/mol)**

tautomer A,tautomer B,ΔH (A to B) (kcal/mol),ΔG (A to B) (kcal/mol),B at equilibrium (%)
CC(=O)c1cc(O)[nH]n1,CC(=O)C1C=C(O)N=N1,26.9,27.0,<1
CC(=O)c1cc(O)[nH]n1,CC(O)=C1C=C(O)N=N1,18.1,19.0,<1
CC(=O)c1cc(O)[nH]n1,CC(=O)C1CC(=O)N=N1,18.3,18.2,<1
CC(=O)c1cc(O)[nH]n1,CC(=O)C1=NNC(=O)C1,-1.8,-2.1,97